**Reaction enthalpies from bond strengths (calculated, isolated molecules, 298.15 K, bond dissociation enthalpies in kcal/mol, machine-learned potential, ±0.5 kcal/mol)**

CC(Br)CCC(N)=O + F → NC(=O)CCF + CCBr; broken C-C in CC(Br)CCC(N)=O 90.8, F-H in F 136.3; formed C-F in NC(=O)CCF 113.2, C-H in CCBr 98.6; ΔH 227.1 - 211.8 = 15.3 kcal/mol